Computed geometry (isolated molecules, Å, at the energy minimum)

CC(C)(C)[C@]12C[C@H]1SC[C@@H]2CCc1cccnn1, C15H22N2S:

40
CC(C)(C)[C@]12C[C@H]1SC[C@@H]2CCc1cccnn1
C 1.12 0.03 2.73
C -0.23 -0.40 2.14
C -1.07 0.83 1.75
C -0.98 -1.11 3.28
C -0.05 -1.32 0.92
C -0.89 -2.59 0.84
C 0.59 -2.67 1.07
S 1.63 -3.09 -0.32
C 0.71 -1.93 -1.36
C 0.31 -0.74 -0.46
C 1.44 0.30 -0.45
C 1.64 0.99 -1.80
C 0.43 1.76 -2.24
C -0.14 1.60 -3.51
C -1.25 2.35 -3.81
C -1.72 3.21 -2.82
N -1.15 3.34 -1.63
N -0.08 2.61 -1.34
H 1.69 -0.85 3.05
H 0.95 0.65 3.62
H 1.74 0.59 2.05
H -1.26 1.44 2.64
H -2.03 0.51 1.35
H -0.59 1.46 1.01
H -2.02 -1.32 3.01
H -0.99 -0.45 4.15
H -0.50 -2.04 3.57
H -1.53 -2.83 1.67
H -1.27 -2.90 -0.12
H 0.96 -3.00 2.03
H -0.16 -2.42 -1.78
H 1.36 -1.63 -2.18
H -0.58 -0.27 -0.89
H 2.37 -0.19 -0.15
H 1.23 1.08 0.26
H 1.92 0.29 -2.59
H 2.48 1.69 -1.71
H 0.29 0.90 -4.21
H -1.75 2.28 -4.77
H -2.59 3.84 -2.98

Rotational constants (GHz): 0.607, 0.262, 0.214

C=C(CC)c1n[nH]c2c(OC)cccc12, C12H14N2O:

29
C=C(CC)c1n[nH]c2c(OC)cccc12
C -0.56 -2.67 -1.82
C -0.74 -2.39 -0.53
C -1.56 -3.28 0.37
C -2.87 -2.62 0.80
C -0.15 -1.20 0.09
N 0.07 -1.17 1.40
N 0.63 0.02 1.67
C 0.77 0.78 0.55
C 1.27 2.08 0.40
O 1.73 2.67 1.54
C 2.22 4.00 1.40
C 1.25 2.63 -0.86
C 0.72 1.89 -1.95
C 0.22 0.61 -1.80
C 0.26 0.04 -0.52
H 0.05 -2.05 -2.46
H -1.00 -3.56 -2.26
H -0.98 -3.52 1.26
H -1.77 -4.21 -0.16
H -3.44 -3.28 1.46
H -3.49 -2.39 -0.06
H -2.68 -1.70 1.34
H 0.90 0.25 2.61
H 3.07 4.03 0.73
H 2.52 4.31 2.39
H 1.43 4.66 1.03
H 1.62 3.62 -1.04
H 0.70 2.36 -2.92
H -0.19 0.09 -2.65

Rotational constants (GHz): 1.348, 0.361, 0.304